## Bond lengths and angles of N#CCC1C=C1 (computed, gas phase, atoms numbered as in the SMILES, hydrogens last)

| bond | length (Å) |
| --- | --- |
| N1#C2 | 1.156 |
| C2-C3 | 1.464 |
| C3-C4 | 1.521 |
| C4-C5 | 1.500 |
| C5=C6 | 1.295 |
| C6-C4 | 1.499 |
| C3-H7 | 1.090 |
| C3-H8 | 1.091 |
| C4-H9 | 1.087 |
| C5-H10 | 1.073 |
| C6-H11 | 1.073 |

| angle | value (degrees) |
| --- | --- |
| N1-C2-C3 | 178.4 |
| C2-C3-C4 | 111.6 |
| C3-C4-C5 | 120.4 |
| C3-C4-C6 | 120.8 |
| C5-C4-C6 | 51.2 |
| C4-C5-C6 | 64.3 |
| C5-C6-C4 | 64.5 |